Bond lengths and angles (calculated, gas phase, atoms numbered as in the SMILES, hydrogens last)

COC(=O)/C=C\CNC(C)=O

| bond | length (Å) |
| --- | --- |
| C1-O2 | 1.432 |
| O2-C3 | 1.341 |
| C3=O4 | 1.212 |
| C3-C5 | 1.475 |
| C5=C6 | 1.339 |
| C6-C7 | 1.508 |
| C7-N8 | 1.448 |
| N8-C9 | 1.358 |
| C9-C10 | 1.508 |
| C9=O11 | 1.221 |

| angle | value (degrees) |
| --- | --- |
| C1-O2-C3 | 114.6 |
| O2-C3-O4 | 122.8 |
| O2-C3-C5 | 110.8 |
| O4-C3-C5 | 126.4 |
| C3-C5-C6 | 123.6 |
| C5-C6-C7 | 125.7 |
| C6-C7-N8 | 112.9 |
| C7-N8-C9 | 120.0 |
| N8-C9-C10 | 115.7 |
| N8-C9-O11 | 122.2 |
| C10-C9-O11 | 122.1 |

O=C(N[C@H]1[C@H](Br)CC[C@@]2(F)S[C@H]12)[C@@]12NCC[C@H]1CCN2

| bond | length (Å) |
| --- | --- |
| O1=C2 | 1.220 |
| C2-N3 | 1.357 |
| N3-C4 | 1.430 |
| C4-C5 | 1.564 |
| C5-Br6 | 1.949 |
| C5-C7 | 1.550 |
| C7-C8 | 1.559 |
| C8-C9 | 1.499 |
| C9-F10 | 1.383 |
| C9-S11 | 1.786 |
| S11-C12 | 1.822 |
| C2-C13 | 1.546 |
| C13-N14 | 1.465 |
| N14-C15 | 1.502 |
| C15-C16 | 1.564 |
| C16-C17 | 1.514 |
| C17-C18 | 1.515 |
| C18-C19 | 1.556 |
| C19-N20 | 1.500 |
| C12-C4 | 1.509 |
| C17-C13 | 1.519 |
| C12-C9 | 1.478 |
| N20-C13 | 1.446 |

| angle | value (degrees) |
| --- | --- |
| O1-C2-N3 | 123.6 |
| O1-C2-C13 | 123.1 |
| N3-C2-C13 | 113.2 |
| C2-N3-C4 | 122.5 |
| N3-C4-C5 | 111.3 |
| N3-C4-C12 | 115.5 |
| C5-C4-C12 | 97.8 |
| C4-C5-Br6 | 109.6 |
| C4-C5-C7 | 117.9 |
| Br6-C5-C7 | 108.2 |
| C5-C7-C8 | 115.5 |
| C7-C8-C9 | 101.4 |
| C8-C9-F10 | 107.2 |
| C8-C9-S11 | 140.7 |

C[Si](C)(C)/C(=N/O)c1nnn[nH]1

| bond | length (Å) |
| --- | --- |
| C1-Si2 | 1.860 |
| Si2-C3 | 1.860 |
| Si2-C4 | 1.860 |
| Si2-C5 | 1.908 |
| C5=N6 | 1.285 |
| N6-O7 | 1.411 |
| C5-C8 | 1.461 |
| C8:N9 | 1.323 |
| N9:N10 | 1.352 |
| N10:N11 | 1.294 |
| N11:N12 | 1.335 |
| N12:C8 | 1.345 |

| angle | value (degrees) |
| --- | --- |
| C1-Si2-C3 | 111.3 |
| C1-Si2-C4 | 111.6 |
| C1-Si2-C5 | 108.0 |
| C3-Si2-C4 | 111.2 |
| C3-Si2-C5 | 106.7 |
| C4-Si2-C5 | 107.9 |
| Si2-C5-N6 | 115.5 |
| Si2-C5-C8 | 119.8 |
| N6-C5-C8 | 124.7 |
| C5-N6-O7 | 113.2 |
| C5-C8-N9 | 123.2 |
| C5-C8-N12 | 129.5 |
| N9-C8-N12 | 107.4 |
| C8-N9-N10 | 106.3 |

C[Si](C)(C)/C(=N\O)c1nnn[nH]1

| bond | length (Å) |
| --- | --- |
| C1-Si2 | 1.860 |
| Si2-C3 | 1.861 |
| Si2-C4 | 1.861 |
| Si2-C5 | 1.922 |
| C5=N6 | 1.287 |
| N6-O7 | 1.389 |
| C5-C8 | 1.467 |
| C8:N9 | 1.317 |
| N9:N10 | 1.361 |
| N10:N11 | 1.289 |
| N11:N12 | 1.340 |
| N12:C8 | 1.342 |

| angle | value (degrees) |
| --- | --- |
| C1-Si2-C3 | 110.3 |
| C1-Si2-C4 | 110.3 |
| C1-Si2-C5 | 112.2 |
| C3-Si2-C4 | 111.8 |
| C3-Si2-C5 | 106.1 |
| C4-Si2-C5 | 106.1 |
| Si2-C5-N6 | 131.3 |
| Si2-C5-C8 | 117.7 |
| N6-C5-C8 | 111.0 |
| C5-N6-O7 | 113.0 |
| C5-C8-N9 | 126.4 |
| C5-C8-N12 | 125.7 |
| N9-C8-N12 | 107.8 |
| C8-N9-N10 | 106.0 |

NC(=O)c1cscc1N

| bond | length (Å) |
| --- | --- |
| N1-C2 | 1.364 |
| C2=O3 | 1.223 |
| C2-C4 | 1.478 |
| C4:C5 | 1.374 |
| C5:S6 | 1.696 |
| S6:C7 | 1.713 |
| C7:C8 | 1.372 |
| C8-N9 | 1.384 |
| C8:C4 | 1.437 |

| angle | value (degrees) |
| --- | --- |
| N1-C2-O3 | 121.5 |
| N1-C2-C4 | 116.3 |
| O3-C2-C4 | 122.2 |
| C2-C4-C5 | 125.0 |
| C2-C4-C8 | 122.8 |
| C5-C4-C8 | 112.2 |
| C4-C5-S6 | 112.1 |
| C5-S6-C7 | 92.2 |
| S6-C7-C8 | 112.1 |
| C7-C8-N9 | 125.8 |
| C7-C8-C4 | 111.4 |
| N9-C8-C4 | 122.6 |